Calculated conformers (isolated molecules, atoms numbered as in the SMILES, hydrogens last, ±0.1 kcal/mol):

CN(CCC(=O)c1ncccc1[C@H](O)S(C)(=O)=O)[C@H]1C[N@@]1CN

conformer	shape	energy above the lowest (kcal/mol)
1	C1-N2-C3-C4 175°; N2-C3-C4-C5 -176°; C3-C4-C5-O6 122°; C4-C5-C7-N8 -31°; C11-C12-C13-O14 -132°; hydrogen bond O14-H···O6 1.67 Å	0.00
2	C1-N2-C3-C4 -68°; N2-C3-C4-C5 91°; C3-C4-C5-O6 -90°; C4-C5-C7-N8 -36°; C11-C12-C13-O14 -130°; hydrogen bond O14-H···O6 1.68 Å	0.17
3	C1-N2-C3-C4 69°; N2-C3-C4-C5 -101°; C3-C4-C5-O6 10°; C4-C5-C7-N8 39°; C11-C12-C13-O14 18°	0.56
4	C1-N2-C3-C4 68°; N2-C3-C4-C5 -98°; C3-C4-C5-O6 108°; C4-C5-C7-N8 -3°; C11-C12-C13-O14 19°; hydrogen bond O14-H···O18 1.96 Å	1.26
5	C1-N2-C3-C4 -80°; N2-C3-C4-C5 62°; C3-C4-C5-O6 -104°; C4-C5-C7-N8 -10°; C11-C12-C13-O14 22°; hydrogen bond O14-H···O17 1.96 Å	2.75

CN(CCC(=O)c1ncccc1[C@H](O)S(C)(=O)=O)[C@@H]1C[N@@]1CN

conformer	shape	energy above the lowest (kcal/mol)
1	C1-N2-C3-C4 162°; N2-C3-C4-C5 170°; C3-C4-C5-O6 122°; C4-C5-C7-N8 -33°; C11-C12-C13-O14 -131°; hydrogen bond O14-H···O6 1.67 Å	0.00
2	C1-N2-C3-C4 -173°; N2-C3-C4-C5 179°; C3-C4-C5-O6 -12°; C4-C5-C7-N8 23°; C11-C12-C13-O14 13°; hydrogen bond O14-H···O18 2.00 Å	0.09
3	C1-N2-C3-C4 -66°; N2-C3-C4-C5 179°; C3-C4-C5-O6 -76°; C4-C5-C7-N8 -37°; C11-C12-C13-O14 -130°; hydrogen bond O14-H···O6 1.69 Å	0.27
4	C1-N2-C3-C4 161°; N2-C3-C4-C5 -41°; C3-C4-C5-O6 -72°; C4-C5-C7-N8 18°; C11-C12-C13-O14 27°; hydrogen bond O14-H···O18 2.00 Å	1.32
5	C1-N2-C3-C4 -70°; N2-C3-C4-C5 -171°; C3-C4-C5-O6 92°; C4-C5-C7-N8 6°; C11-C12-C13-O14 15°; hydrogen bond O14-H···O18 1.97 Å	1.40

O=Cc1cc(CN[C@H](O)[C@]23CCSCN[C@H]2CC3)cnc1Cl

conformer	shape	energy above the lowest (kcal/mol)
1	O1-C2-C3-C4 -1°; C4-C5-C6-N7 -124°; C5-C6-N7-C8 -173°; C6-N7-C8-O9 -59°; N7-C8-O9-H29 83°	0.00
2	O1-C2-C3-C4 0°; C4-C5-C6-N7 53°; C5-C6-N7-C8 -172°; C6-N7-C8-O9 -61°; N7-C8-O9-H29 83°	0.64
3	O1-C2-C3-C4 3°; C4-C5-C6-N7 -44°; C5-C6-N7-C8 -79°; C6-N7-C8-O9 -74°; N7-C8-O9-H29 -180°	0.92
4	O1-C2-C3-C4 0°; C4-C5-C6-N7 50°; C5-C6-N7-C8 -172°; C6-N7-C8-O9 69°; N7-C8-O9-H29 53°	1.41
5	O1-C2-C3-C4 0°; C4-C5-C6-N7 130°; C5-C6-N7-C8 -71°; C6-N7-C8-O9 -64°; N7-C8-O9-H29 176°	3.21

O=Cc1cc(CN[C@H](O)[C@@]23CCSCN[C@H]2CC3)cnc1Cl

conformer	shape	energy above the lowest (kcal/mol)
1	O1-C2-C3-C4 1°; C4-C5-C6-N7 -52°; C5-C6-N7-C8 -69°; C6-N7-C8-O9 -62°; N7-C8-O9-H29 173°; hydrogen bond O9-H···N15 2.01 Å	0.00
2	O1-C2-C3-C4 -1°; C4-C5-C6-N7 121°; C5-C6-N7-C8 176°; C6-N7-C8-O9 -66°; N7-C8-O9-H29 -87°; hydrogen bond N15-H···O9 2.27 Å	0.03
3	O1-C2-C3-C4 0°; C4-C5-C6-N7 -125°; C5-C6-N7-C8 -175°; C6-N7-C8-O9 -59°; N7-C8-O9-H29 -175°; hydrogen bond O9-H···N15 2.15 Å	2.82
4	O1-C2-C3-C4 -3°; C4-C5-C6-N7 50°; C5-C6-N7-C8 65°; C6-N7-C8-O9 -149°; N7-C8-O9-H29 33°	2.83
5	O1-C2-C3-C4 1°; C4-C5-C6-N7 -51°; C5-C6-N7-C8 -72°; C6-N7-C8-O9 -54°; N7-C8-O9-H29 -75°; hydrogen bond O9-H···N15 2.02 Å	2.97

O=Cc1cc(CN[C@H](O)[C@@]23CCSCN[C@@H]2CC3)cnc1Cl

conformer	shape	energy above the lowest (kcal/mol)
1	O1-C2-C3-C4 0°; C4-C5-C6-N7 -56°; C5-C6-N7-C8 177°; C6-N7-C8-O9 -71°; N7-C8-O9-H29 105°	0.00
2	O1-C2-C3-C4 1°; C4-C5-C6-N7 -46°; C5-C6-N7-C8 173°; C6-N7-C8-O9 -90°; N7-C8-O9-H29 -28°	0.35
3	O1-C2-C3-C4 1°; C4-C5-C6-N7 57°; C5-C6-N7-C8 -177°; C6-N7-C8-O9 -58°; N7-C8-O9-H29 -74°	2.12
4	O1-C2-C3-C4 2°; C4-C5-C6-N7 -41°; C5-C6-N7-C8 175°; C6-N7-C8-O9 -68°; N7-C8-O9-H29 -67°	2.21
5	O1-C2-C3-C4 -1°; C4-C5-C6-N7 125°; C5-C6-N7-C8 -73°; C6-N7-C8-O9 -65°; N7-C8-O9-H29 165°	2.40